Enthalpies of isomers, calculated (isolated molecules, 298.15 K)

**C9H10O3S2 (±1 kJ/mol)**

{"isomer": "C[S@](=O)/C=C/C(=O)OCc1cccs1", "relative_enthalpy_kj_per_mol": 0.0}
{"isomer": "C[S@](=O)/C=C\\C(=O)OCc1cccs1", "relative_enthalpy_kj_per_mol": 9.2}

**C10H17NOSi (±2 kJ/mol)**

{"isomer": "CNc1ccc(O[Si](C)(C)C)cc1", "relative_enthalpy_kj_per_mol": 0.0}
{"isomer": "C[Si](C)(C)C[C@H](O)c1ccncc1", "relative_enthalpy_kj_per_mol": 104.5}
{"isomer": "CC(C)(C)[SiH2]OCc1ccncc1", "relative_enthalpy_kj_per_mol": 117.0}